**Reaction energies (computed, gas phase, 298.15 K, ±0.03 eV)**

reaction                                                                           heat of reaction (eV)
Cc1ccc(N)s1 + ClCl (chlorine) → Cc1cc(Cl)c(N)s1 + Cl (hydrogen chloride)           -1.282
Cc1ccc(N)s1 + ClCl (chlorine) → Nc1ccc(CCl)s1 + Cl (hydrogen chloride)             -1.188
Cc1ccc(N)s1 + O[N+](=O)[O-] (nitric acid) → Cc1cc([N+](=O)[O-])c(N)s1 + O (water)  -1.548
Cc1ccc(N)s1 + O[N+](=O)[O-] (nitric acid) → Cc1sc(N)cc1[N+](=O)[O-] + O (water)    -1.322